Proton affinities (computed, isolated molecules, 298.15 K, ±0.5 kcal/mol)

**CN(C[N+](=O)[O-])C(=O)CC1CC1**

ion formed: atom | proton affinity (kcal/mol)
CN(C[N+](=O)[O-])C(=[OH+])CC1CC1: O | 211.6

**CC(C)(C)COCC(N)=O**

CC(C)(C)COCC(N)=[OH+]: O | 212.0

**OCC(Br)c1ccc(C(F)(F)F)cc1**

[OH2+]CC(Br)c1ccc(C(F)(F)F)cc1: O | 184.0

**CC(=O)NC(CC(F)F)OC(C)=O**

CC(=O)OC(CC(F)F)NC(C)=[OH+]: O | 212.3

**COC(O)(Cc1ccncc1)c1ccc(F)cc1**

COC(O)(Cc1cc[nH+]cc1)c1ccc(F)cc1: N | 228.5

**N#CC1CCN(CO)C(=O)C1**

N#CC1CCN(CO)C(=[OH+])C1: O | 211.0
[NH+]#CC1CCN(CO)C(=O)C1: N | 187.6

**N#CCC1C=CCOO1**

[NH+]#CCC1C=CCOO1: N | 192.9
N#CCC1C=CC[OH+]O1: O | 183.1
N#CCC1C=CCO[OH+]1: O | 178.2

**c1nc2c(o1)SC2**

c1[nH+]c2c(o1)SC2: N | 208.6
c1nc2c(o1)[SH+]C2: S | 184.2